Dissociation curves of acetamide (CC(N)=O) and methylphosphine (CP), C···P (calculated, gas phase, molecules kept rigid in the shapes that they have in contact, zero with the same shapes far apart, machine-learned potential, ±0.004 eV):

distance (Å),interaction energy (eV)
3.06,-0.092
3.26,-0.169
3.46,-0.186
3.66,-0.176
3.86,-0.155
4.16,-0.120
4.46,-0.091
4.96,-0.057
5.46,-0.037
6.46,-0.017
7.46,-0.009
9.46,-0.004